**Reaction thermochemistry, calculated (isolated molecules, 298.15 K, machine-learned potential, ±0.6 kcal/mol)**

{"reaction": "O=C=NCCO + Cl → O=C=NCCCl + O", "reaction_enthalpy_kcal_per_mol": -5.1, "gibbs_energy_of_reaction_kcal_per_mol": -5.5}
{"reaction": "C=CN=C=O + Cl → O=C=NCCCl", "reaction_enthalpy_kcal_per_mol": -12.1, "gibbs_energy_of_reaction_kcal_per_mol": -1.7}
{"reaction": "CCN=C=O + CCl → O=C=NCCCl + C", "reaction_enthalpy_kcal_per_mol": -3.9, "gibbs_energy_of_reaction_kcal_per_mol": -2.4}
{"reaction": "O=C=NC(Cl)CCl + Cl → O=C=NCCCl + ClCl", "reaction_enthalpy_kcal_per_mol": 27.7, "gibbs_energy_of_reaction_kcal_per_mol": 26.8}
{"reaction": "CCCl + CN=C=O → O=C=NCCCl + C", "reaction_enthalpy_kcal_per_mol": -3.7, "gibbs_energy_of_reaction_kcal_per_mol": -1.2}
{"reaction": "O=C=NCC(Cl)Cl + Cl → O=C=NCCCl + ClCl", "reaction_enthalpy_kcal_per_mol": 26.4, "gibbs_energy_of_reaction_kcal_per_mol": 25.7}
{"reaction": "Oc1cc(Cl)n[nH]1 + Cl → Oc1ccn[nH]1 + ClCl", "reaction_enthalpy_kcal_per_mol": 27.9, "gibbs_energy_of_reaction_kcal_per_mol": 27.5}
{"reaction": "Oc1[nH]ncc1Cl + Cl → Oc1ccn[nH]1 + ClCl", "reaction_enthalpy_kcal_per_mol": 26.6, "gibbs_energy_of_reaction_kcal_per_mol": 26.2}
{"reaction": "O=[N+]([O-])c1cn[nH]c1O + O → Oc1ccn[nH]1 + O[N+](=O)[O-]", "reaction_enthalpy_kcal_per_mol": 34.4, "gibbs_energy_of_reaction_kcal_per_mol": 32.3}
{"reaction": "O=[N+]([O-])c1cc(O)[nH]n1 + O → Oc1ccn[nH]1 + O[N+](=O)[O-]", "reaction_enthalpy_kcal_per_mol": 26.9, "gibbs_energy_of_reaction_kcal_per_mol": 25.7}
{"reaction": "CC(Cl)c1cccc(S)n1 → C=Cc1cccc(S)n1 + Cl", "reaction_enthalpy_kcal_per_mol": 13.9, "gibbs_energy_of_reaction_kcal_per_mol": 3.2}
{"reaction": "Sc1cccc(C(Br)CBr)n1 → C=Cc1cccc(S)n1 + BrBr", "reaction_enthalpy_kcal_per_mol": 26.6, "gibbs_energy_of_reaction_kcal_per_mol": 15.1}
{"reaction": "C=Cc1nc(S)ccc1Cl + Cl → C=Cc1cccc(S)n1 + ClCl", "reaction_enthalpy_kcal_per_mol": 27.5, "gibbs_energy_of_reaction_kcal_per_mol": 27.1}
{"reaction": "C=Cc1cc(Cl)cc(S)n1 + Cl → C=Cc1cccc(S)n1 + ClCl", "reaction_enthalpy_kcal_per_mol": 29.1, "gibbs_energy_of_reaction_kcal_per_mol": 28.7}
{"reaction": "CCc1cccc(S)n1 → C=Cc1cccc(S)n1 + [H][H]", "reaction_enthalpy_kcal_per_mol": 28.4, "gibbs_energy_of_reaction_kcal_per_mol": 20.1}
{"reaction": "Sc1cccc(CCCl)n1 → C=Cc1cccc(S)n1 + Cl", "reaction_enthalpy_kcal_per_mol": 13.2, "gibbs_energy_of_reaction_kcal_per_mol": 2.6}
{"reaction": "Sc1cccc(CCBr)n1 → C=Cc1cccc(S)n1 + Br", "reaction_enthalpy_kcal_per_mol": 15.5, "gibbs_energy_of_reaction_kcal_per_mol": 4.6}
{"reaction": "CC(CO)CPB(O)O → C=C(C)CPB(O)O + O", "reaction_enthalpy_kcal_per_mol": 5.6, "gibbs_energy_of_reaction_kcal_per_mol": -4.9}
{"reaction": "CC(C)(Br)CPB(O)O → C=C(C)CPB(O)O + Br", "reaction_enthalpy_kcal_per_mol": 18.6, "gibbs_energy_of_reaction_kcal_per_mol": 7.8}
{"reaction": "CC(CBr)CPB(O)O → C=C(C)CPB(O)O + Br", "reaction_enthalpy_kcal_per_mol": 12.9, "gibbs_energy_of_reaction_kcal_per_mol": 2.1}
{"reaction": "C=CCPB(O)O + CC → C=C(C)CPB(O)O + C", "reaction_enthalpy_kcal_per_mol": -5.3, "gibbs_energy_of_reaction_kcal_per_mol": -4.3}
{"reaction": "CC(C)(Cl)CPB(O)O → C=C(C)CPB(O)O + Cl", "reaction_enthalpy_kcal_per_mol": 16.9, "gibbs_energy_of_reaction_kcal_per_mol": 6.2}
{"reaction": "CC(CCl)CPB(O)O → C=C(C)CPB(O)O + Cl", "reaction_enthalpy_kcal_per_mol": 12.0, "gibbs_energy_of_reaction_kcal_per_mol": 1.8}
{"reaction": "CC(C)CPB(O)O → C=C(C)CPB(O)O + [H][H]", "reaction_enthalpy_kcal_per_mol": 26.9, "gibbs_energy_of_reaction_kcal_per_mol": 18.5}
{"reaction": "C=C(CCl)CPB(O)O + Cl → C=C(C)CPB(O)O + ClCl", "reaction_enthalpy_kcal_per_mol": 28.2, "gibbs_energy_of_reaction_kcal_per_mol": 27.3}
{"reaction": "C=CC=CC=O + O=C=O → C=CC=CC(=O)C(=O)O", "reaction_enthalpy_kcal_per_mol": 7.2, "gibbs_energy_of_reaction_kcal_per_mol": 18.0}
{"reaction": "C=CCC(Br)C(=O)C(=O)O → C=CC=CC(=O)C(=O)O + Br", "reaction_enthalpy_kcal_per_mol": 6.9, "gibbs_energy_of_reaction_kcal_per_mol": -3.7}
{"reaction": "C=CC=CC(O)C(=O)O → C=CC=CC(=O)C(=O)O + [H][H]", "reaction_enthalpy_kcal_per_mol": 15.3, "gibbs_energy_of_reaction_kcal_per_mol": 7.0}
{"reaction": "O=C(O)C(=O)C1C=CCCC1 → C=CC=CC(=O)C(=O)O + C=C", "reaction_enthalpy_kcal_per_mol": 37.1, "gibbs_energy_of_reaction_kcal_per_mol": 22.9}
{"reaction": "C=CC=CC + O=CC(=O)O → C=CC=CC(=O)C(=O)O + C", "reaction_enthalpy_kcal_per_mol": -13.3, "gibbs_energy_of_reaction_kcal_per_mol": -11.1}
{"reaction": "C=CC=CC(=O)C(=O)OC + O → C=CC=CC(=O)C(=O)O + CO", "reaction_enthalpy_kcal_per_mol": 2.4, "gibbs_energy_of_reaction_kcal_per_mol": 1.6}
{"reaction": "C=CC=CC(O)(C#N)C(=O)O → C=CC=CC(=O)C(=O)O + C#N", "reaction_enthalpy_kcal_per_mol": 7.1, "gibbs_energy_of_reaction_kcal_per_mol": -3.9}
{"reaction": "C=CC=CC(O)(OC)C(=O)O → C=CC=CC(=O)C(=O)O + CO", "reaction_enthalpy_kcal_per_mol": 5.8, "gibbs_energy_of_reaction_kcal_per_mol": -7.0}
{"reaction": "N#CCC(=O)OCN + Br → N#CCC(=O)OCBr + N", "reaction_enthalpy_kcal_per_mol": 4.0, "gibbs_energy_of_reaction_kcal_per_mol": 3.8}
{"reaction": "CCC#N + O=COCBr → N#CCC(=O)OCBr + C", "reaction_enthalpy_kcal_per_mol": -6.0, "gibbs_energy_of_reaction_kcal_per_mol": -3.9}
{"reaction": "N#CCC(=O)O + OCBr → N#CCC(=O)OCBr + O", "reaction_enthalpy_kcal_per_mol": -0.4, "gibbs_energy_of_reaction_kcal_per_mol": 1.2}
{"reaction": "N#CCC(=O)OCCl + Br → N#CCC(=O)OCBr + Cl", "reaction_enthalpy_kcal_per_mol": -1.4, "gibbs_energy_of_reaction_kcal_per_mol": -1.3}
{"reaction": "N#CCC(=O)OC(Cl)Br + Cl → N#CCC(=O)OCBr + ClCl", "reaction_enthalpy_kcal_per_mol": 24.0, "gibbs_energy_of_reaction_kcal_per_mol": 23.6}
{"reaction": "N#CC(Cl)C(=O)OCBr + Cl → N#CCC(=O)OCBr + ClCl", "reaction_enthalpy_kcal_per_mol": 19.0, "gibbs_energy_of_reaction_kcal_per_mol": 18.3}
{"reaction": "CC#N + CC(=O)OCBr → N#CCC(=O)OCBr + C", "reaction_enthalpy_kcal_per_mol": 2.5, "gibbs_energy_of_reaction_kcal_per_mol": 4.5}
{"reaction": "NC(=O)CC(=O)OCBr → N#CCC(=O)OCBr + O", "reaction_enthalpy_kcal_per_mol": 22.3, "gibbs_energy_of_reaction_kcal_per_mol": 10.6}